Distorted molecules: calculated positions (Å), displacements from the relaxed shape (Å), forces (kcal/mol/Å, ±0.2) and work on the way back, half of force times distance (kcal/mol); atoms in the order of the SMILES, hydrogens last

O=C(O)CCC1CC1

atom x y z dx dy dz Fx Fy Fz work
O1 2.292 -0.827 -0.778 -0.051 -0.010 0.011 -21.0 66.4 -7.1 -0.2
C2 1.866 0.303 -1.119 -0.023 0.071 0.045 29.3 -97.6 7.0 3.6
O3 2.177 0.783 -2.302 -0.054 -0.002 0.045 48.1 -4.5 -48.8 2.4
C4 0.897 1.152 -0.388 -0.024 0.053 0.020 -17.2 -81.0 -14.0 2.1
C5 0.359 0.345 0.784 0.020 -0.060 -0.029 -0.6 78.9 45.4 3.0
C6 -0.580 -0.685 0.418 0.027 0.024 -0.031 -89.1 -33.9 18.8 1.9
C7 -2.110 -0.367 0.076 -0.089 -0.009 -0.007 128.4 0.0 121.8 6.1
C8 -1.694 -1.094 1.427 0.031 -0.037 0.043 29.8 86.6 -95.5 3.2
H9 2.901 0.195 -2.731 0.031 0.011 0.019 -43.5 27.1 29.2 0.2
H10 0.170 1.417 -1.134 0.034 0.006 -0.036 -13.0 10.2 0.9 0.2
H11 1.423 1.940 -0.051 -0.042 -0.065 0.080 35.0 71.2 23.3 2.1
H12 -0.214 1.146 1.419 -0.012 0.003 0.010 22.3 -33.4 -16.5 0.3
H13 1.233 -0.006 1.398 0.082 -0.026 -0.034 -22.2 3.2 -12.7 0.7
H14 -0.184 -1.510 -0.102 -0.025 0.022 -0.012 9.9 -19.5 -15.2 0.2
H15 -2.511 -0.911 -0.613 0.000 0.011 0.082 -54.5 -69.7 -91.7 4.1
H16 -2.303 0.632 0.129 -0.002 -0.053 -0.004 -19.8 55.9 3.7 1.5
H17 -2.017 -2.039 1.450 -0.007 0.055 -0.025 -19.5 -77.9 10.6 2.2
H18 -1.822 -0.457 2.229 -0.012 0.024 -0.064 -2.4 18.3 41.1 1.1

Sum of the work: 34.9 kcal/mol. Energy above the relaxed shape: 34.5 kcal/mol

CC#CCOC(=O)OCC

atom x y z dx dy dz Fx Fy Fz work
C1 -0.116 -0.524 3.899 0.000 0.000 0.000 0.1 0.2 0.0 0.0
C2 -0.510 0.320 2.775 0.000 0.000 0.000 0.0 -0.4 0.7 0.0
C3 -0.842 1.008 1.843 0.000 0.000 0.000 0.1 0.0 -0.3 0.0
C4 -1.236 1.843 0.714 0.000 0.000 0.000 -0.5 0.2 0.3 0.0
O5 -0.267 1.799 -0.345 0.000 0.000 0.000 0.2 -0.1 -0.3 0.0
C6 -0.365 0.723 -1.132 0.000 0.000 0.000 -1.2 -1.1 1.2 0.0
O7 -1.220 -0.120 -1.067 0.000 0.000 0.000 0.4 0.7 -0.2 0.0
O8 0.638 0.767 -2.003 0.000 0.000 0.000 1.7 -3.6 0.4 0.0
C9 0.687 -0.343 -2.920 0.000 0.000 0.000 4.5 18.9 -21.0 0.0
C10 1.388 -1.515 -2.362 0.060 0.036 -0.083 -63.6 -32.5 82.6 5.9
H11 -0.981 -1.035 4.316 0.000 0.000 0.000 0.0 0.0 -0.1 0.0
H12 0.599 -1.277 3.574 0.000 0.000 0.000 0.0 -0.1 -0.1 0.0
H13 0.347 0.068 4.686 0.000 0.000 0.000 -0.1 0.0 -0.1 0.0
H14 -1.276 2.888 1.005 0.000 0.000 0.000 0.1 0.0 -0.2 0.0
H15 -2.205 1.531 0.330 0.000 0.000 0.000 0.2 0.1 0.0 0.0
H16 1.278 0.031 -3.752 0.000 0.000 0.000 -4.4 7.1 -3.5 0.0
H17 -0.321 -0.562 -3.261 0.000 0.000 0.000 0.9 -2.5 1.3 0.0
H18 1.422 -2.348 -3.017 0.000 0.000 0.000 6.2 -11.8 -20.4 0.0
H19 2.321 -1.303 -1.909 0.000 0.000 0.000 24.2 8.1 0.0 0.0
H20 0.718 -1.913 -1.457 0.000 0.000 0.000 31.3 17.0 -40.2 0.0

Sum of the work: 5.9 kcal/mol. Energy above the relaxed shape: 6.4 kcal/mol